## Calculated bonds broken and formed (gas phase, 298.15 K, bond dissociation enthalpies in kJ/mol, ±2 kJ/mol)

NCC(N)=O + C (methane) -> CN (methylamine) + CC(N)=O (acetamide); broken N-C in NCC(N)=O 352.4, C-H in C (methane) 438.0; formed N-C in CN (methylamine) 352.4, C-H in CC(N)=O (acetamide) 412.2; ΔH 790.4 - 764.6 = 25.8 kJ/mol

COC(=O)c1cccc(S(=O)(=O)NCS)c1 + ClCl (chlorine) -> COC(=O)c1cccc(S(=O)(=O)NC(S)Cl)c1 + Cl (hydrogen chloride); broken C-H in COC(=O)c1cccc(S(=O)(=O)NCS)c1 384.4, Cl-Cl in ClCl (chlorine) 242.0; formed C-Cl in COC(=O)c1cccc(S(=O)(=O)NC(S)Cl)c1 314.3, H-Cl in Cl (hydrogen chloride) 431.1; ΔH 626.4 - 745.4 = -119.0 kJ/mol

C=Cc1ncc(C2CC2)cn1 + S (hydrogen sulfide) -> C=CS + c1ncc(C2CC2)cn1; broken C-C in C=Cc1ncc(C2CC2)cn1 482.1, S-H in S (hydrogen sulfide) 380.5; formed C-S in C=CS 360.7, C-H in c1ncc(C2CC2)cn1 457.2; ΔH 862.6 - 817.9 = 44.7 kJ/mol